**Conformers, computed (gas phase, atoms numbered as in the SMILES, hydrogens last, ±0.1 kcal/mol)**

CC(=O)C/C=C/C[N+](=O)[O-]:

| conformer | shape | energy above the lowest (kcal/mol) |
| --- | --- | --- |
| 1 | C1-C2-C4-C5 171°; C2-C4-C5-C6 -126°; C5-C6-C7-N8 118°; C6-C7-N8-O9 62° | 0.00 |
| 2 | C1-C2-C4-C5 -178°; C2-C4-C5-C6 126°; C5-C6-C7-N8 -118°; C6-C7-N8-O9 114° | 0.03 |
| 3 | C1-C2-C4-C5 165°; C2-C4-C5-C6 -135°; C5-C6-C7-N8 -122°; C6-C7-N8-O9 125° | 0.33 |
| 4 | C1-C2-C4-C5 -87°; C2-C4-C5-C6 115°; C5-C6-C7-N8 116°; C6-C7-N8-O9 64° | 0.52 |
| 5 | C1-C2-C4-C5 85°; C2-C4-C5-C6 -112°; C5-C6-C7-N8 -115°; C6-C7-N8-O9 -58° | 0.55 |

CC(=O)C/C=C\C[N+](=O)[O-]:

| conformer | shape | energy above the lowest (kcal/mol) |
| --- | --- | --- |
| 1 | C1-C2-C4-C5 -114°; C2-C4-C5-C6 124°; C5-C6-C7-N8 -94°; C6-C7-N8-O9 -91° | 0.00 |
| 2 | C1-C2-C4-C5 154°; C2-C4-C5-C6 72°; C5-C6-C7-N8 116°; C6-C7-N8-O9 77° | 0.17 |
| 3 | C1-C2-C4-C5 84°; C2-C4-C5-C6 80°; C5-C6-C7-N8 112°; C6-C7-N8-O9 80° | 0.41 |

C=C[C@@H](NC(C)=O)O/C=C/c1cccs1:

| conformer | shape | energy above the lowest (kcal/mol) |
| --- | --- | --- |
| 1 | C1-C2-C3-N4 17°; C2-C3-N4-C5 -123°; C3-N4-C5-C6 -178°; C2-C3-O8-C9 164°; C3-O8-C9-C10 -3° | 0.00 |
| 2 | C1-C2-C3-N4 113°; C2-C3-N4-C5 -121°; C3-N4-C5-C6 -177°; C2-C3-O8-C9 166°; C3-O8-C9-C10 -3° | 0.57 |
| 3 | C1-C2-C3-N4 -123°; C2-C3-N4-C5 -144°; C3-N4-C5-C6 -173°; C2-C3-O8-C9 170°; C3-O8-C9-C10 161° | 1.03 |
| 4 | C1-C2-C3-N4 21°; C2-C3-N4-C5 -145°; C3-N4-C5-C6 -172°; C2-C3-O8-C9 169°; C3-O8-C9-C10 162° | 1.21 |
| 5 | C1-C2-C3-N4 113°; C2-C3-N4-C5 -144°; C3-N4-C5-C6 -178°; C2-C3-O8-C9 172°; C3-O8-C9-C10 163° | 2.09 |

CN(C)c1cc2cccc(C(N)=O)c2[nH]1:

| conformer | shape | energy above the lowest (kcal/mol) |
| --- | --- | --- |
| 1 | C1-N2-C4-C5 144°; C9-C10-C11-N12 5°; C10-C11-N12-H26 172°; hydrogen bond N15-H···O13 2.07 Å | 0.00 |
| 2 | C1-N2-C4-C5 -8°; C9-C10-C11-N12 -154°; C10-C11-N12-H26 34° | 5.14 |

CC(=O)CN(C)/C=C/c1ccc(C#N)cc1:

| conformer | shape | energy above the lowest (kcal/mol) |
| --- | --- | --- |
| 1 | C1-C2-C4-N5 -174°; C2-C4-N5-C6 69°; C4-N5-C7-C8 156°; C7-C8-C9-C10 -18° | 0.00 |
| 2 | C1-C2-C4-N5 51°; C2-C4-N5-C6 63°; C4-N5-C7-C8 154°; C7-C8-C9-C10 -17° | 0.25 |
| 3 | C1-C2-C4-N5 29°; C2-C4-N5-C6 -95°; C4-N5-C7-C8 1°; C7-C8-C9-C10 -17° | 0.62 |